**Computed conformers (isolated molecules, atoms numbered as in the SMILES, hydrogens last, machine-learned potential, ±0.4 kJ/mol)**

**CC[C@H]1CC[C@H](C=O)[C@@H]2N[C@@H]2N1**

conformer	shape	energy above the lowest (kJ/mol)
1	C1-C2-C3-C4 175°; C5-C6-C7-O8 -128°	0.0
2	C1-C2-C3-C4 68°; C5-C6-C7-O8 -129°	0.9
3	C1-C2-C3-C4 175°; C5-C6-C7-O8 5°	4.0
4	C1-C2-C3-C4 67°; C5-C6-C7-O8 6°	4.9
5	C1-C2-C3-C4 -59°; C5-C6-C7-O8 5°	5.9

**O=C(O)C(=O)CS**

conformer	shape	energy above the lowest (kJ/mol)
1	O1-C2-O3-H8 -179°; O1-C2-C4-O5 176°; C2-C4-C6-S7 -74°; C4-C6-S7-H11 75°; hydrogen bond O3-H···O5 2.03 Å	0.0
2	O1-C2-O3-H8 -180°; O1-C2-C4-O5 180°; C2-C4-C6-S7 167°; C4-C6-S7-H11 41°; hydrogen bond O3-H···O5 2.04 Å	5.9
3	O1-C2-O3-H8 180°; O1-C2-C4-O5 -180°; C2-C4-C6-S7 180°; C4-C6-S7-H11 180°; hydrogen bond O3-H···O5 2.04 Å	8.9
4	O1-C2-O3-H8 1°; O1-C2-C4-O5 167°; C2-C4-C6-S7 -71°; C4-C6-S7-H11 79°	11.0
5	O1-C2-O3-H8 0°; O1-C2-C4-O5 179°; C2-C4-C6-S7 -168°; C4-C6-S7-H11 -29°	15.3

**C=CC[C@H](C=C)O/C=C\B(O)O**

conformer	shape	energy above the lowest (kJ/mol)
1	C1-C2-C3-C4 119°; C2-C3-C4-C5 -175°; C3-C4-C5-C6 -115°; C3-C4-O7-C8 -157°; C4-O7-C8-C9 -173°	0.0
2	C1-C2-C3-C4 -117°; C2-C3-C4-C5 59°; C3-C4-C5-C6 118°; C3-C4-O7-C8 -168°; C4-O7-C8-C9 -175°	2.5
3	C1-C2-C3-C4 -111°; C2-C3-C4-C5 -174°; C3-C4-C5-C6 -124°; C3-C4-O7-C8 -104°; C4-O7-C8-C9 173°	14.3

**C=C[C@H](N)S/C=C/SC**

conformer	shape	energy above the lowest (kJ/mol)
1	C1-C2-C3-N4 -4°; C2-C3-N4-H14 178°; C2-C3-S5-C6 -171°; C3-S5-C6-C7 -110°; C6-C7-S8-C9 160°	0.0
2	C1-C2-C3-N4 10°; C2-C3-N4-H14 64°; C2-C3-S5-C6 64°; C3-S5-C6-C7 148°; C6-C7-S8-C9 138°	2.9
3	C1-C2-C3-N4 -123°; C2-C3-N4-H14 177°; C2-C3-S5-C6 62°; C3-S5-C6-C7 -143°; C6-C7-S8-C9 -146°	3.9
4	C1-C2-C3-N4 -133°; C2-C3-N4-H14 175°; C2-C3-S5-C6 -77°; C3-S5-C6-C7 138°; C6-C7-S8-C9 146°	5.2
5	C1-C2-C3-N4 4°; C2-C3-N4-H14 -62°; C2-C3-S5-C6 -169°; C3-S5-C6-C7 -148°; C6-C7-S8-C9 -140°	7.4

**OCc1cccc(CC[C@]2(C(F)F)CC[C@H](/C=N/O)C2)c1**

conformer	shape	energy above the lowest (kJ/mol)
1	H22-O1-C2-C3 20°; O1-C2-C3-C4 -117°; C6-C7-C8-C9 116°; C7-C8-C9-C10 -67°; C8-C9-C10-C11 -48°; hydrogen bond O1-H···N18 2.11 Å; hydrogen bond O19-H···O1 2.00 Å	0.0
2	H22-O1-C2-C3 58°; O1-C2-C3-C4 -159°; C6-C7-C8-C9 -55°; C7-C8-C9-C10 -83°; C8-C9-C10-C11 176°; hydrogen bond O19-H···O1 1.96 Å	10.2
3	H22-O1-C2-C3 -75°; O1-C2-C3-C4 -109°; C6-C7-C8-C9 48°; C7-C8-C9-C10 80°; C8-C9-C10-C11 -175°; hydrogen bond O1-H···O19 1.99 Å	13.7
4	H22-O1-C2-C3 -72°; O1-C2-C3-C4 -36°; C6-C7-C8-C9 65°; C7-C8-C9-C10 64°; C8-C9-C10-C11 166°; hydrogen bond O1-H···O19 1.98 Å	14.6
5	H22-O1-C2-C3 -57°; O1-C2-C3-C4 132°; C6-C7-C8-C9 -92°; C7-C8-C9-C10 -173°; C8-C9-C10-C11 -61°	20.7

**OCc1cccc(CC[C@]2(C(F)F)CC[C@H](/C=N\O)C2)c1**

conformer	shape	energy above the lowest (kJ/mol)
1	H22-O1-C2-C3 55°; O1-C2-C3-C4 -124°; C6-C7-C8-C9 57°; C7-C8-C9-C10 80°; C8-C9-C10-C11 179°; hydrogen bond O1-H···N18 2.27 Å	0.0
2	H22-O1-C2-C3 54°; O1-C2-C3-C4 50°; C6-C7-C8-C9 93°; C7-C8-C9-C10 171°; C8-C9-C10-C11 51°	7.2
3	H22-O1-C2-C3 55°; O1-C2-C3-C4 41°; C6-C7-C8-C9 86°; C7-C8-C9-C10 176°; C8-C9-C10-C11 174°	7.4
4	H22-O1-C2-C3 58°; O1-C2-C3-C4 -143°; C6-C7-C8-C9 -126°; C7-C8-C9-C10 77°; C8-C9-C10-C11 171°	9.0
5	H22-O1-C2-C3 -56°; O1-C2-C3-C4 -44°; C6-C7-C8-C9 -90°; C7-C8-C9-C10 175°; C8-C9-C10-C11 58°	12.6